Reaction enthalpies from bond strengths, computed (isolated molecules, 298.15 K, bond dissociation enthalpies in kJ/mol, ±3 kJ/mol):

COC(=O)c1ccc2ccc(CN)cc2n1 + CCl -> COC(C)=O + NCc1ccc2ccc(Cl)nc2c1
Broken: C-C in COC(=O)c1ccc2ccc(CN)cc2n1 415.2, C-Cl in CCl 349.7
Formed: C-C in COC(C)=O 395.3, C-Cl in NCc1ccc2ccc(Cl)nc2c1 386.9
ΔH = 764.9 - 782.2 = -17.3 kJ/mol